**Electron affinities of radicals, calculated (gas phase, 298.15 K, machine-learned potential, ±0.02 eV)**

radical	anion	electron affinity (eV)
[C]#Cc1nc(OC)cs1	[C-]#Cc1nc(OC)cs1	3.381